## Proton affinities, calculated (gas phase, 298.15 K, ±2 kJ/mol)

### COC(=O)C1CCC(F)C(N)C1

| ion formed | atom | proton affinity (kJ/mol) |
| --- | --- | --- |
| COC(=O)C1CCC(F)C([NH3+])C1 | N | 944 |
| COC(=[OH+])C1CCC(F)C(N)C1 | O | 841 |

### C=C(c1ccc(C#N)cc1)C1CC1

| ion formed | atom | proton affinity (kJ/mol) |
| --- | --- | --- |
| C=C(c1ccc(C#[NH+])cc1)C1CC1 | N | 830 |

### NC(=O)c1c[nH]c2cc(C(F)(F)F)ccc12

| ion formed | atom | proton affinity (kJ/mol) |
| --- | --- | --- |
| NC(=[OH+])c1c[nH]c2cc(C(F)(F)F)ccc12 | O | 901 |